**Bond lengths and angles, computed (isolated molecules, atoms numbered as in the SMILES, hydrogens last)**

**CS(=O)(=O)c1oc(CN)cc1F**

bond: length (Å)
- C1-S2: 1.764
- S2=O3: 1.428
- S2=O4: 1.428
- S2-C5: 1.742
- C5:O6: 1.366
- O6:C7: 1.358
- C7-C8: 1.491
- C8-N9: 1.458
- C7:C10: 1.361
- C10:C11: 1.420
- C11-F12: 1.317
- C11:C5: 1.362

angle: value (degrees)
- C1-S2-O3: 107.8
- C1-S2-O4: 108.4
- C1-S2-C5: 103.5
- O3-S2-O4: 121.7
- O3-S2-C5: 107.9
- O4-S2-C5: 106.1
- S2-C5-O6: 118.4
- S2-C5-C11: 132.9
- O6-C5-C11: 108.7
- C5-O6-C7: 107.5
- O6-C7-C8: 116.2
- O6-C7-C10: 110.7
- C8-C7-C10: 133.1
- C7-C8-N9: 115.3

**CSc1cc(C(F)(F)F)c(F)o1**

bond: length (Å)
- C1-S2: 1.810
- S2-C3: 1.727
- C3:C4: 1.355
- C4:C5: 1.436
- C5-C6: 1.481
- C6-F7: 1.340
- C6-F8: 1.339
- C6-F9: 1.333
- C5:C10: 1.352
- C10-F11: 1.302
- C10:O12: 1.330
- O12:C3: 1.391

angle: value (degrees)
- C1-S2-C3: 100.1
- S2-C3-C4: 132.3
- S2-C3-O12: 118.2
- C4-C3-O12: 109.4
- C3-C4-C5: 106.9
- C4-C5-C6: 127.1
- C4-C5-C10: 104.7
- C6-C5-C10: 128.2
- C5-C6-F7: 111.4
- C5-C6-F8: 111.6
- C5-C6-F9: 111.7
- F7-C6-F8: 106.5
- F7-C6-F9: 107.7
- F8-C6-F9: 107.7

**CSc1cc(C(N)=O)c(C)o1**

bond: length (Å)
- C1-S2: 1.809
- S2-C3: 1.731
- C3:C4: 1.356
- C4:C5: 1.437
- C5-C6: 1.476
- C6-N7: 1.366
- C6=O8: 1.219
- C5:C9: 1.366
- C9-C10: 1.480
- C9:O11: 1.357
- O11:C3: 1.374

angle: value (degrees)
- C1-S2-C3: 99.9
- S2-C3-C4: 131.8
- S2-C3-O11: 118.5
- C4-C3-O11: 109.7
- C3-C4-C5: 106.5
- C4-C5-C6: 128.5
- C4-C5-C9: 106.3
- C6-C5-C9: 125.3
- C5-C6-N7: 114.9
- C5-C6-O8: 123.3
- N7-C6-O8: 121.8
- C5-C9-C10: 133.7
- C5-C9-O11: 109.8
- C10-C9-O11: 116.5

**CSc1cc(Cl)c(N(C)C)o1**

bond: length (Å)
- C1-S2: 1.810
- S2-C3: 1.727
- C3:C4: 1.356
- C4:C5: 1.428
- C5-Cl6: 1.717
- C5:C7: 1.368
- C7-N8: 1.375
- N8-C9: 1.457
- N8-C10: 1.451
- C7:O11: 1.362
- O11:C3: 1.378

angle: value (degrees)
- C1-S2-C3: 100.3
- S2-C3-C4: 132.0
- S2-C3-O11: 118.3
- C4-C3-O11: 109.6
- C3-C4-C5: 106.4
- C4-C5-Cl6: 123.8
- C4-C5-C7: 107.2
- Cl6-C5-C7: 128.9
- C5-C7-N8: 136.2
- C5-C7-O11: 108.9
- N8-C7-O11: 114.7
- C7-N8-C9: 115.4
- C7-N8-C10: 117.0
- C9-N8-C10: 113.4

**CSc1cc(N(C)C)c(Cc2ccccc2)o1**

bond: length (Å)
- C1-S2: 1.810
- S2-C3: 1.731
- C3:C4: 1.360
- C4:C5: 1.436
- C5-N6: 1.411
- N6-C7: 1.452
- N6-C8: 1.459
- C5:C9: 1.363
- C9-C10: 1.484
- C10-C11: 1.514
- C11:C12: 1.393
- C12:C13: 1.392
- C13:C14: 1.389
- C14:C15: 1.392
- C15:C16: 1.389
- C9:O17: 1.365
- O17:C3: 1.369
- C16:C11: 1.396

angle: value (degrees)
- C1-S2-C3: 100.3
- S2-C3-C4: 131.6
- S2-C3-O17: 118.3
- C4-C3-O17: 110.0
- C3-C4-C5: 106.4
- C4-C5-N6: 128.9
- C4-C5-C9: 106.2
- N6-C5-C9: 124.8
- C5-N6-C7: 112.9
- C5-N6-C8: 112.7
- C7-N6-C8: 110.8
- C5-C9-C10: 132.0
- C5-C9-O17: 110.1
- C10-C9-O17: 117.9

**CSc1cc(N(C)C)oc1F**

bond: length (Å)
- C1-S2: 1.808
- S2-C3: 1.743
- C3:C4: 1.453
- C4:C5: 1.356
- C5-N6: 1.380
- N6-C7: 1.458
- N6-C8: 1.449
- C5:O9: 1.376
- O9:C10: 1.345
- C10-F11: 1.309
- C10:C3: 1.349

angle: value (degrees)
- C1-S2-C3: 100.0
- S2-C3-C4: 128.8
- S2-C3-C10: 126.9
- C4-C3-C10: 104.3
- C3-C4-C5: 106.4
- C4-C5-N6: 134.2
- C4-C5-O9: 110.4
- N6-C5-O9: 115.3
- C5-N6-C7: 114.8
- C5-N6-C8: 112.5
- C7-N6-C8: 113.0
- C5-O9-C10: 105.7
- O9-C10-F11: 114.4
- O9-C10-C3: 113.2